# Calculated deprotonation enthalpies (gas phase, 298.15 K, machine-learned potential, ±0.02 eV)

## CS(=O)(=O)c1ccncc1CN

| ion formed | atom | deprotonation enthalpy (eV) |
| --- | --- | --- |
| [CH2-]S(=O)(=O)c1ccncc1CN | C | 15.303 |
| CS(=O)(=O)c1ccncc1C[NH-] | N | 16.093 |

## CS(=O)(=O)c1ccncc1CO

| ion formed | atom | deprotonation enthalpy (eV) |
| --- | --- | --- |
| [CH2-]S(=O)(=O)c1ccncc1CO | C | 15.148 |
| CS(=O)(=O)c1ccncc1C[O-] | O | 15.306 |

## CS(=O)(=O)c1ccncc1Cl

| ion formed | atom | deprotonation enthalpy (eV) |
| --- | --- | --- |
| [CH2-]S(=O)(=O)c1ccncc1Cl | C | 15.298 |

## CS(=O)(=O)c1ccncc1F

| ion formed | atom | deprotonation enthalpy (eV) |
| --- | --- | --- |
| [CH2-]S(=O)(=O)c1ccncc1F | C | 15.336 |